Relaxed molecules, calculated positions (bohr). Atoms in the order of the SMILES, hydrogens last

NC/C=N\CC=O

Bonds of each atom but hydrogen, with their lengths:
N1: C2 2.757, H8 1.910, H9 1.911
C2: N1 2.757, C3 2.842, H10 2.065, H11 2.065
C3: C2 2.842, N4 2.402, H12 2.056
N4: C3 2.402, C5 2.732
C5: N4 2.732, C6 2.856, H13 2.062, H14 2.073
C6: C5 2.856, O7 2.277, H15 2.087
O7: C6 2.277

| atom | x (bohr) | y (bohr) | z (bohr) |
| --- | --- | --- | --- |
| N1 | 0.510 | -0.231 | -4.161 |
| C2 | 0.122 | 1.506 | -2.055 |
| C3 | -2.297 | 0.776 | -0.755 |
| N4 | -2.686 | 0.162 | 1.534 |
| C5 | -0.577 | 0.041 | 3.266 |
| C6 | 1.227 | -2.117 | 2.771 |
| O7 | 1.375 | -3.274 | 0.815 |
| H8 | 1.961 | 0.359 | -5.254 |
| H9 | 0.969 | -1.951 | -3.466 |
| H10 | -0.138 | 3.403 | -2.829 |
| H11 | 1.700 | 1.587 | -0.725 |
| H12 | -3.935 | 0.748 | -1.997 |
| H13 | -1.295 | -0.195 | 5.184 |
| H14 | 0.580 | 1.761 | 3.297 |
| H15 | 2.484 | -2.572 | 4.374 |

CO/C(CB(O)O)=N\CCC(=O)O

Bonds of each atom but hydrogen, with their lengths:
C1: O2 2.687, H14 2.057, H15 2.049, H16 2.057
O2: C1 2.687, C3 2.558
C3: O2 2.558, C4 2.832, N8 2.406
C4: C3 2.832, B5 3.004, H17 2.067, H18 2.067
B5: C4 3.004, O6 2.546, O7 2.583
O6: B5 2.546, H19 1.856
O7: B5 2.583, H20 1.813
N8: C3 2.406, C9 2.748
C9: N8 2.748, C10 2.865, H21 2.062, H22 2.056
C10: C9 2.865, C11 2.840, H23 2.063, H24 2.060
C11: C10 2.840, O12 2.274, O13 2.549
O12: C11 2.274
O13: C11 2.549, H25 1.825

| atom | x (bohr) | y (bohr) | z (bohr) |
| --- | --- | --- | --- |
| C1 | 2.986 | 0.511 | 4.911 |
| O2 | 2.939 | -0.054 | 2.284 |
| C3 | 0.807 | -1.011 | 1.244 |
| C4 | -1.185 | -2.074 | 2.953 |
| B5 | -3.562 | -3.349 | 1.631 |
| O6 | -3.865 | -3.491 | -0.893 |
| O7 | -5.338 | -4.328 | 3.231 |
| N8 | 0.551 | -1.042 | -1.148 |
| C9 | 2.467 | 0.119 | -2.740 |
| C10 | 1.166 | 1.658 | -4.777 |
| C11 | -0.192 | 3.904 | -3.691 |
| O12 | 0.108 | 4.763 | -1.607 |
| O13 | -1.814 | 4.925 | -5.372 |
| H14 | 2.737 | -1.178 | 6.058 |
| H15 | 4.842 | 1.304 | 5.262 |
| H16 | 1.550 | 1.903 | 5.394 |
| H17 | -1.878 | -0.578 | 4.199 |
| H18 | -0.323 | -3.456 | 4.226 |
| H19 | -2.388 | -2.668 | -1.659 |
| H20 | -6.713 | -5.060 | 2.303 |
| H21 | 3.574 | -1.377 | -3.628 |
| H22 | 3.747 | 1.316 | -1.664 |
| H23 | 2.539 | 2.378 | -6.138 |
| H24 | -0.186 | 0.518 | -5.833 |
| H25 | -2.568 | 6.366 | -4.544 |

OCCc1ccc(Cc2ccccc2)o1

Bonds of each atom but hydrogen, with their lengths:
O1: C2 2.673, H16 1.818
C2: O1 2.673, C3 2.886, H17 2.066, H18 2.056
C3: C2 2.886, C4 2.804, H19 2.063, H20 2.058
C4: C3 2.804, C5 2.564, O15 2.585
C5: C4 2.564, C6 2.714, H21 2.034
C6: C5 2.714, C7 2.561, H22 2.032
C7: C6 2.561, C8 2.816, O15 2.582
C8: C7 2.816, C9 2.842, H23 2.063, H24 2.065
C9: C8 2.842, C10 2.634, C14 2.632
C10: C9 2.634, C11 2.627, H25 2.045
C11: C10 2.627, C12 2.628, H26 2.043
C12: C11 2.628, C13 2.628, H27 2.042
C13: C12 2.628, C14 2.627, H28 2.042
C14: C9 2.632, C13 2.627, H29 2.046
O15: C4 2.585, C7 2.582

| atom | x (bohr) | y (bohr) | z (bohr) |
| --- | --- | --- | --- |
| O1 | 1.564 | -0.803 | 8.581 |
| C2 | 1.317 | -3.309 | 7.684 |
| C3 | -1.173 | -3.710 | 6.282 |
| C4 | -1.324 | -2.099 | 3.992 |
| C5 | -2.519 | 0.104 | 3.451 |
| C6 | -1.764 | 0.803 | 0.940 |
| C7 | -0.152 | -1.021 | 0.145 |
| C8 | 1.281 | -1.444 | -2.242 |
| C9 | 0.835 | 0.653 | -4.107 |
| C10 | -1.215 | 0.559 | -5.758 |
| C11 | -1.677 | 2.527 | -7.436 |
| C12 | -0.087 | 4.619 | -7.481 |
| C13 | 1.964 | 4.729 | -5.842 |
| C14 | 2.417 | 2.756 | -4.167 |
| O15 | 0.146 | -2.806 | 1.986 |
| H16 | 1.266 | 0.311 | 7.175 |
| H17 | 2.893 | -3.810 | 6.446 |
| H18 | 1.392 | -4.520 | 9.344 |
| H19 | -1.353 | -5.697 | 5.758 |
| H20 | -2.735 | -3.225 | 7.531 |
| H21 | -3.801 | 1.090 | 4.684 |
| H22 | -2.335 | 2.435 | -0.128 |
| H23 | 0.716 | -3.254 | -3.056 |
| H24 | 3.294 | -1.589 | -1.805 |
| H25 | -2.455 | -1.067 | -5.723 |
| H26 | -3.273 | 2.427 | -8.707 |
| H27 | -0.441 | 6.150 | -8.785 |
| H28 | 3.210 | 6.346 | -5.869 |
| H29 | 4.015 | 2.847 | -2.892 |